Enthalpies of homolysis, computed (gas phase, 298.15 K, some bonds left out, from a machine-learned potential, ±0.5 kcal/mol):

CBc1cccs1

bond	radicals formed	enthalpy of homolysis (kcal/mol)
C-B	[BH]C + [c]1cccs1	130.0
C-H	CBc1cc[c]s1 + [H] (hydrogen atom)	117.1
C-H	CBc1c[c]cs1 + [H] (hydrogen atom)	115.6
C-B	[CH3] (methyl radical) + [BH]c1cccs1	104.6
B-H	C[B]c1cccs1 + [H] (hydrogen atom)	104.5
C-H	[CH2]Bc1cccs1 + [H] (hydrogen atom)	94.9

CC#CBCC1CCC1

bond	radicals formed	enthalpy of homolysis (kcal/mol)
C-B	[C]#CC + [BH]CC1CCC1	147.4
C-C	[CH3] (methyl radical) + [C]#CBCC1CCC1	124.4
B-H	CC#C[B]CC1CCC1 + [H] (hydrogen atom)	100.9
C-H	CC#CBCC1[CH]CC1 + [H] (hydrogen atom)	100.3
C-H	CC#CBCC1C[CH]C1 + [H] (hydrogen atom)	100.0
C-B	[BH]C#CC + [CH2]C1CCC1	97.5
C-H	[CH2]C#CBCC1CCC1 + [H] (hydrogen atom)	89.2
C-H	CC#CB[CH]C1CCC1 + [H] (hydrogen atom)	88.5
C-C	[CH2]BC#CC + [CH]1CCC1	82.0

CC#CBCc1cccs1

bond	radicals formed	enthalpy of homolysis (kcal/mol)
C-B	[C]#CC + [BH]Cc1cccs1	146.4
C-C	[CH3] (methyl radical) + [C]#CBCc1cccs1	124.7
C-H	CC#CBCc1cc[c]s1 + [H] (hydrogen atom)	117.6
C-H	CC#CBCc1[c]ccs1 + [H] (hydrogen atom)	115.5
C-H	CC#CBCc1c[c]cs1 + [H] (hydrogen atom)	114.7
B-H	CC#C[B]Cc1cccs1 + [H] (hydrogen atom)	101.4
C-C	[CH2]BC#CC + [c]1cccs1	99.6
C-H	[CH2]C#CBCc1cccs1 + [H] (hydrogen atom)	89.2
C-B	[BH]C#CC + [CH2]c1cccs1	83.8
C-H	CC#CB[CH]c1cccs1 + [H] (hydrogen atom)	75.9

CC#CCBC#N

bond	radicals formed	enthalpy of homolysis (kcal/mol)
C-B	[BH]CC#CC + [C]#N	139.0
C-C	[CH3] (methyl radical) + [C]#CCBC#N	126.2
C-C	[C]#CC + [CH2]BC#N	115.0
B-H	CC#CC[B]C#N + [H] (hydrogen atom)	104.3
C-B	[CH2]C#CC + [BH]C#N	91.4
C-H	[CH2]C#CCBC#N + [H] (hydrogen atom)	91.2
C-H	CC#C[CH]BC#N + [H] (hydrogen atom)	78.2

CC#CCBC(F)F

bond	radicals formed	enthalpy of homolysis (kcal/mol)
C-C	[CH3] (methyl radical) + [C]#CCBC(F)F	125.6
C-C	[C]#CC + [CH2]BC(F)F	115.4
B-H	CC#CC[B]C(F)F + [H] (hydrogen atom)	106.1
C-F	CC#CCB[CH]F + [F] (fluorine atom)	99.5
C-B	[BH]CC#CC + F[CH]F	99.4
C-B	[CH2]C#CC + [BH]C(F)F	94.5
C-H	[CH2]C#CCBC(F)F + [H] (hydrogen atom)	91.0
C-H	CC#CCB[C](F)F + [H] (hydrogen atom)	79.4
C-H	CC#C[CH]BC(F)F + [H] (hydrogen atom)	79.2

CC#CCBCC#N

bond	radicals formed	enthalpy of homolysis (kcal/mol)
C-C	[CH3] (methyl radical) + [C]#CCBCC#N	125.8
C-C	[C]#CC + [CH2]BCC#N	118.0
C-C	[CH2]BCC#CC + [C]#N	116.1
B-H	CC#CC[B]CC#N + [H] (hydrogen atom)	107.2
C-B	[BH]CC#CC + [CH2]C#N	101.6
C-B	[CH2]C#CC + [BH]CC#N	96.8
C-H	[CH2]C#CCBCC#N + [H] (hydrogen atom)	90.8
C-H	CC#CCB[CH]C#N + [H] (hydrogen atom)	90.3
C-H	CC#C[CH]BCC#N + [H] (hydrogen atom)	81.7

CC#CCB[Si](C)(C)C

bond	radicals formed	enthalpy of homolysis (kcal/mol)
C-C	[CH3] (methyl radical) + [C]#CCB[Si](C)(C)C	124.6
C-C	[C]#CC + [CH2]B[Si](C)(C)C	116.0
C-H	[CH2][Si](C)(C)BCC#CC + [H] (hydrogen atom)	97.8
C-H	[CH2]C#CCB[Si](C)(C)C + [H] (hydrogen atom)	90.4
C-B	[CH2]C#CC + [BH][Si](C)(C)C	88.7
B-Si	[BH]CC#CC + C[Si](C)C	88.6
C-H	CC#C[CH]B[Si](C)(C)C + [H] (hydrogen atom)	80.0
C-Si	CC#CCB[Si](C)C + [CH3] (methyl radical)	77.4

CC(=O)BCF

bond	radicals formed	enthalpy of homolysis (kcal/mol)
C-F	[CH2]BC(C)=O + [F] (fluorine atom)	100.0
C-H	[CH2]C(=O)BCF + [H] (hydrogen atom)	95.4
C-B	C[C]=O (acetyl radical) + [BH]CF	88.6
C-H	CC(=O)B[CH]F + [H] (hydrogen atom)	85.2
C-C	[CH3] (methyl radical) + O=[C]BCF	53.4